**Geometry (computed, isolated molecules, Å, at the energy minimum)**

19
C7H10OSi
C 0.364 0.102 -0.233
C -0.936 -1.965 -0.421
C -2.126 -4.074 -0.700
H 2.361 1.764 -0.800
C -0.687 -0.659 0.136
C 1.689 2.174 -0.049
H -1.381 -0.288 0.882
H 1.054 -0.276 -0.980
H -0.236 -2.321 -1.171
C -1.965 -2.762 -0.076
H -0.062 1.781 1.060
H -1.356 -4.332 -1.451
C 0.637 1.414 0.314
H 2.016 4.880 -0.388
H 3.348 3.879 1.322
H 0.975 4.149 1.662
H -2.699 -2.469 0.665
Si 2.024 3.849 0.668
O -3.021 -4.848 -0.439

Structure: O=C/C=C/C=C/C=C/[SiH3]

23
C9H11NO2
C -0.203 -0.521 0.536
H -0.209 -1.603 0.619
H -0.133 1.299 1.598
C 0.930 0.056 -4.003
O 0.018 -1.551 5.436
O 0.068 0.411 6.367
C -0.084 -0.383 2.972
N 0.023 -0.329 5.389
C -0.374 -0.226 -3.288
C -0.140 0.217 1.664
H -0.015 1.404 4.186
H 1.010 -0.233 -5.039
H -0.266 1.121 -0.875
H 0.313 1.840 -2.845
C 0.003 1.181 -3.641
H -1.135 -0.684 -3.907
C -0.027 0.330 4.102
H -0.363 -1.799 -1.777
H -0.549 1.659 -4.435
C -0.341 -0.720 -1.898
C -0.268 0.040 -0.793
H -0.090 -1.463 3.053
H 1.833 -0.046 -3.420

Structure: O=[N+]([O-])/C=C/C=C/C=C/C1CC1

26
C10H13NO2
H 0.575 -1.209 3.581
N 1.440 3.711 -4.651
H -0.532 3.288 -4.034
H -1.479 0.180 -0.128
H -1.050 -0.618 3.985
H 1.122 -0.934 1.036
H 0.445 -3.305 1.912
C -0.597 -3.041 2.095
H -1.057 1.701 -2.046
C 0.048 -0.788 0.942
C -0.410 0.025 -0.024
C 0.488 3.044 -3.790
H -1.921 -2.972 3.834
H -0.279 -3.448 4.302
O 2.637 3.520 -4.482
C 0.906 2.228 -2.816
C -0.493 -1.368 3.428
H -1.856 -1.300 1.729
C -0.802 -1.514 1.914
C -0.864 -2.855 3.603
O 0.962 4.441 -5.513
C 0.453 0.724 -0.947
H -1.240 -3.707 1.525
H 1.522 0.573 -0.836
H 1.972 2.085 -2.697
C 0.008 1.543 -1.922

Structure: O=[N+]([O-])/C=C/C=C/C=C/C1CCC1

26
C10H13NO2
H -3.343 -3.710 -1.162
H 0.964 -1.255 -2.004
C 1.785 2.887 -0.232
H -2.778 -1.401 0.802
C -2.554 -2.036 -0.045
N -4.630 -3.187 0.426
H 0.894 3.485 -0.407
C -0.470 -0.829 -0.455
C 2.812 1.569 1.109
O -4.845 -2.450 1.378
H 2.438 2.956 -1.103
H 2.541 0.432 -1.525
H 2.786 1.057 2.068
H 3.729 1.299 0.584
H -1.125 -2.456 -1.627
C 0.760 -0.589 -1.174
H -0.708 -0.197 0.392
C 1.586 1.402 0.172
H 0.681 1.307 0.771
C -3.425 -3.002 -0.354
H 1.926 3.411 1.886
H 3.449 3.743 1.044
O -5.367 -4.098 0.064
C 2.578 3.094 1.074
C -1.338 -1.810 -0.783
C 1.656 0.377 -0.898

Structure: O=[N+]([O-])/C=C/C=C/C=C\C1CCC1

26
C10H13NO2
O -2.756 -5.916 -0.583
H 0.674 3.509 1.347
C -0.856 -3.100 0.213
C 0.731 4.232 -0.716
C 0.073 3.448 0.439
H 0.658 -3.412 1.722
N -2.397 -4.746 -0.664
H -0.967 3.651 0.685
H -0.964 -5.171 0.826
C -1.315 -4.355 0.215
H -1.327 -2.403 -0.465
H 1.613 1.085 1.152
H 1.331 5.102 -0.465
H 2.429 2.859 -0.597
H -0.554 -0.423 -0.379
H 1.522 -1.205 1.799
H -0.003 4.511 -1.471
H 1.600 2.700 -2.159
C 0.385 2.136 -0.328
H -0.444 1.889 -0.994
C 0.220 -2.667 1.070
C 0.255 -0.279 0.327
C 0.708 -1.407 1.111
O -2.883 -3.916 -1.420
C 1.467 2.933 -1.105
C 0.800 0.943 0.443

Structure: O=[N+]([O-])/C=C/C=C\C=C\C1CCC1